Reaction thermochemistry (computed, isolated molecules, 298.15 K, ±3 kJ/mol)

reaction	type	reaction enthalpy (kJ/mol)
CC(=O)NCN(C)C(=O)CC=O + OO = CC(=O)NCN(C)C(=O)CC(=O)O + O	oxidation of the C(=O)-H group with hydrogen peroxide	-370.4
CC(=O)NCN(C)C(=O)CC=O + C#N = CC(=O)NCN(C)C(=O)CC(O)C#N	addition of hydrogen cyanide to the carbonyl group	-71.7
CC(=O)NCN(C)C(=O)CC=O + C = C=O + CCC(=O)N(C)CNC(C)=O	exchange of groups with methane	37.0
CC(=O)NCN(C)C(=O)CC=O + CO = COC(O)CC(=O)N(C)CNC(C)=O	addition of methanol to the carbonyl group	-70.3
CC(=O)NCN(C)C(=O)CC=O + ClCl = CC(=O)NCN(C)C(=O)C(Cl)C=O + Cl	chlorination of a saturated carbon	-104.1
CC(=O)NCN(C)C(=O)CC=O + [H][H] = CC(=O)NCN(C)C(=O)CCO	hydrogenation of the C=O bond	-89.0
CC(=O)NCN(C)C(=O)CC=O + CN = CN=CCC(=O)N(C)CNC(C)=O + O	imine formation with methylamine	-24.9
CC(=O)NCN(C)C(=O)CC=O + O = CC(=O)O + CN(CN)C(=O)CC=O	hydrolysis of the C(=O)-N bond	27.6
CC(=O)c1nccc(Cl)n1 + ClCl = CC(=O)c1nc(Cl)cc(Cl)n1 + Cl	chlorination of the aromatic ring	-124.2
CC(=O)c1nccc(Cl)n1 + ClCl = O=C(CCl)c1nccc(Cl)n1 + Cl	chlorination of a saturated carbon	-99.9
CC(=O)c1nccc(Cl)n1 + C = CC + O=Cc1nccc(Cl)n1	exchange of groups with methane	40.8
CC(=O)c1nccc(Cl)n1 + C#N = CC(O)(C#N)c1nccc(Cl)n1	addition of hydrogen cyanide to the carbonyl group	-58.3
CC(=O)c1nccc(Cl)n1 + O = CC(O)(O)c1nccc(Cl)n1	hydration of the carbonyl group	-35.8
CC(=O)c1nccc(Cl)n1 + O[N+](=O)[O-] = CC(=O)c1nc(Cl)cc([N+](=O)[O-])n1 + O	nitration of the aromatic ring with nitric acid	-103.6
CC(=O)c1nccc(Cl)n1 + CO = COC(C)(O)c1nccc(Cl)n1	addition of methanol to the carbonyl group	-52.3
CC(=O)c1nccc(Cl)n1 + [H][H] = CC(O)c1nccc(Cl)n1	hydrogenation of the C=O bond	-84.0
CC(=O)c1c[nH]c2cc(Br)ccc12 + ClCl = CC(=O)c1c[nH]c2c(Cl)c(Br)ccc12 + Cl	chlorination of the aromatic ring	-118.9
CC(=O)c1c[nH]c2cc(Br)ccc12 + C#N = CC(O)(C#N)c1c[nH]c2cc(Br)ccc12	addition of hydrogen cyanide to the carbonyl group	-28.0
CC(=O)c1c[nH]c2cc(Br)ccc12 + [H][H] = CC(O)c1c[nH]c2cc(Br)ccc12	hydrogenation of the C=O bond	-41.4
CC(=O)c1c[nH]c2cc(Br)ccc12 + C = CC + O=Cc1c[nH]c2cc(Br)ccc12	exchange of groups with methane	38.2
CC(=O)c1c[nH]c2cc(Br)ccc12 + O[N+](=O)[O-] = CC(=O)c1c[nH]c2cc(Br)cc([N+](=O)[O-])c12 + O	nitration of the aromatic ring with nitric acid	-93.6
CC(=O)c1c[nH]c2cc(Br)ccc12 + CO = COC(C)(O)c1c[nH]c2cc(Br)ccc12	addition of methanol to the carbonyl group	-25.7
CC(=O)c1c[nH]c2cc(Br)ccc12 + Cl = CC(=O)c1c[nH]c2cc(Cl)ccc12 + Br	exchange of bromine for chlorine	4.7
CC(=O)c1c[nH]c2cc(Br)ccc12 + ClCl = O=C(CCl)c1c[nH]c2cc(Br)ccc12 + Cl	chlorination of a saturated carbon	-103.8